## Calculated bond dissociation enthalpies (gas phase, 298.15 K, some bonds left out, ±0.6 kcal/mol)

### C#CC(C)(CC(C)(C)C)C1(Cl)COCSC1

bond	radicals formed	bond dissociation enthalpy (kcal/mol)
C-C	[C]#C + C[C](CC(C)(C)C)C1(Cl)COCSC1	114.1
C-C	C#C[C](CC(C)(C)C)C1(Cl)COCSC1 + [CH3] (methyl radical)	68.1
C-C	C#C[C](C)C1(Cl)COCSC1 + [CH2]C(C)(C)C	68.4
C-C	C#CC([CH2])(C)C1(Cl)COCSC1 + C[C](C)C (tert-butyl radical)	81.2
C-C	C#CC(C)(C[C](C)C)C1(Cl)COCSC1 + [CH3] (methyl radical)	82.1
C-C	C#C[C](C)CC(C)(C)C + Cl[C]1COCSC1	64.6
C-Cl	C#CC(C)(CC(C)(C)C)[C]1COCSC1 + [Cl] (chlorine atom)	79.7
C-H	[C]#CC(C)(CC(C)(C)C)C1(Cl)COCSC1 + [H] (hydrogen atom)	133.0
C-H	C#CC([CH2])(CC(C)(C)C)C1(Cl)COCSC1 + [H] (hydrogen atom)	100.1
C-H	C#CC(C)([CH]C(C)(C)C)C1(Cl)COCSC1 + [H] (hydrogen atom)	97.5
C-H	C#CC(C)(CC([CH2])(C)C)C1(Cl)COCSC1 + [H] (hydrogen atom)	100.3
C-H	C#CC(C)(CC(C)(C)C)C1(Cl)CO[CH]SC1 + [H] (hydrogen atom)	93.3
C-H	C#CC(C)(CC(C)(C)C)C1(Cl)[CH]SCOC1 + [H] (hydrogen atom)	92.1

### CN(C)CC(=O)CCc1ccccc1

bond	radicals formed	bond dissociation enthalpy (kcal/mol)
C-N	[CH3] (methyl radical) + C[N]CC(=O)CCc1ccccc1	79.8
C-N	C[N]C + [CH2]C(=O)CCc1ccccc1	74.3
C-C	[CH2]N(C)C + O=[C]CCc1ccccc1	76.1
C-C	CN(C)C[C]=O + [CH2]Cc1ccccc1	84.5
C-C	[CH2]C(=O)CN(C)C + [CH2]c1ccccc1 (benzyl radical)	72.8
C-C	[CH2]CC(=O)CN(C)C + [c]1ccccc1 (phenyl radical)	104.4
C-H	[CH2]N(C)CC(=O)CCc1ccccc1 + [H] (hydrogen atom)	93.8
C-H	CN(C)[CH]C(=O)CCc1ccccc1 + [H] (hydrogen atom)	78.3
C-H	CN(C)CC(=O)[CH]Cc1ccccc1 + [H] (hydrogen atom)	91.7
C-H	CN(C)CC(=O)C[CH]c1ccccc1 + [H] (hydrogen atom)	88.1
C-H	CN(C)CC(=O)CCc1[c]cccc1 + [H] (hydrogen atom)	112.4
C-H	CN(C)CC(=O)CCc1c[c]ccc1 + [H] (hydrogen atom)	112.4
C-H	CN(C)CC(=O)CCc1cc[c]cc1 + [H] (hydrogen atom)	112.8